Acidities, computed (isolated molecules, 298.15 K, ±0.02 eV)

**O=C(O)C1CSCS1**

ion formed: atom | deprotonation enthalpy (eV)
O=C([O-])C1CSCS1: O | 14.473
O=C(O)[C-]1CSCS1: C | 15.091

**COC(CO)CC(C)=O**

COC([CH-]C(C)=O)CO: C | 15.303
[CH2-]C(=O)CC(CO)OC: C | 15.350
COC(C[O-])CC(C)=O: O | 15.929